Conformers (computed, isolated molecules, atoms numbered as in the SMILES, hydrogens last, ±0.4 kJ/mol)

**CN[C@@H]1CN[C@H](OC)N1C(=O)NC#N**

conformer  shape                                                                                                           relative energy (kJ/mol)
1          C1-N2-C3-C4 -67°; N5-C6-O7-C8 175°; C6-N9-C10-O11 -8°; N9-C10-N12-C13 176°; hydrogen bond N12-H···N2 1.98 Å     0.00
2          C1-N2-C3-C4 -67°; N5-C6-O7-C8 75°; C6-N9-C10-O11 0°; N9-C10-N12-C13 178°; hydrogen bond N12-H···N2 1.99 Å       6.70
3          C1-N2-C3-C4 61°; N5-C6-O7-C8 74°; C6-N9-C10-O11 163°; N9-C10-N12-C13 -176°; hydrogen bond N12-H···O7 1.98 Å     12.76
4          C1-N2-C3-C4 -176°; N5-C6-O7-C8 -54°; C6-N9-C10-O11 162°; N9-C10-N12-C13 -178°; hydrogen bond N12-H···O7 2.04 Å  14.06
5          C1-N2-C3-C4 175°; N5-C6-O7-C8 73°; C6-N9-C10-O11 158°; N9-C10-N12-C13 -178°; hydrogen bond N12-H···O7 2.04 Å    16.64

**CN[C@@H]1CN[C@@H]1S**

conformer  shape                                  relative energy (kJ/mol)
1          C1-N2-C3-C4 -82°; N5-C6-S7-H17 -48°    0.00
2          C1-N2-C3-C4 -167°; N5-C6-S7-H17 -60°   1.82
3          C1-N2-C3-C4 -179°; N5-C6-S7-H17 -176°  5.70
4          C1-N2-C3-C4 177°; N5-C6-S7-H17 50°     7.19
5          C1-N2-C3-C4 -78°; N5-C6-S7-H17 83°     7.68

**CN[C@@H]1CN[C@@]2(C(N)=O)O[C@@H](N(C)C)[C@H]12**

conformer  shape                                                                                                        relative energy (kJ/mol)
1          C1-N2-C3-C4 -76°; N5-C6-C7-N8 140°; C6-C7-N8-H24 -6°; O10-C11-N12-C13 60°; hydrogen bond N2-H···O9 2.04 Å    0.00
2          C1-N2-C3-C4 -75°; N5-C6-C7-N8 139°; C6-C7-N8-H24 -5°; O10-C11-N12-C13 -167°; hydrogen bond N2-H···O9 2.04 Å  6.92
3          C1-N2-C3-C4 -74°; N5-C6-C7-N8 139°; C6-C7-N8-H24 -5°; O10-C11-N12-C13 170°; hydrogen bond N2-H···O9 2.05 Å   11.79
4          C1-N2-C3-C4 -177°; N5-C6-C7-N8 37°; C6-C7-N8-H24 178°; O10-C11-N12-C13 -68°; hydrogen bond N2-H···O9 2.20 Å  21.87
5          C1-N2-C3-C4 -61°; N5-C6-C7-N8 36°; C6-C7-N8-H24 177°; O10-C11-N12-C13 171°; hydrogen bond N2-H···O9 2.12 Å   28.19

**CN[C@@H]1CN[C@@]2([C@@H](O)C3CCC3)SCC[C@H]12**

conformer  shape                                                                                                      relative energy (kJ/mol)
1          C1-N2-C3-C4 -72°; N5-C6-C7-O8 -50°; C6-C7-O8-H26 -52°; C6-C7-C9-C10 -75°; hydrogen bond O8-H···N2 1.78 Å   0.00
2          C1-N2-C3-C4 -73°; N5-C6-C7-O8 -47°; C6-C7-O8-H26 -54°; C6-C7-C9-C10 -170°; hydrogen bond O8-H···N2 1.78 Å  5.25
3          C1-N2-C3-C4 -163°; N5-C6-C7-O8 -59°; C6-C7-O8-H26 -47°; C6-C7-C9-C10 173°; hydrogen bond O8-H···N2 1.80 Å  8.92
4          C1-N2-C3-C4 -76°; N5-C6-C7-O8 53°; C6-C7-O8-H26 -40°; C6-C7-C9-C10 -78°; hydrogen bond O8-H···N5 2.06 Å    18.87
5          C1-N2-C3-C4 -161°; N5-C6-C7-O8 54°; C6-C7-O8-H26 -41°; C6-C7-C9-C10 -78°; hydrogen bond O8-H···N5 2.06 Å   19.07

**CN[C@@H]1CN[C@@]2([C@H](O)C3CCC3)SCC[C@H]12**

conformer  shape                                                                                                      relative energy (kJ/mol)
1          C1-N2-C3-C4 -78°; N5-C6-C7-O8 -40°; C6-C7-O8-H26 -59°; C6-C7-C9-C10 -161°; hydrogen bond O8-H···N2 1.83 Å  0.00
2          C1-N2-C3-C4 -78°; N5-C6-C7-O8 178°; C6-C7-O8-H26 -58°; C6-C7-C9-C10 174°                                   1.62
3          C1-N2-C3-C4 -166°; N5-C6-C7-O8 177°; C6-C7-O8-H26 -63°; C6-C7-C9-C10 -82°                                  3.53
4          C1-N2-C3-C4 -77°; N5-C6-C7-O8 171°; C6-C7-O8-H26 -50°; C6-C7-C9-C10 66°                                    4.63
5          C1-N2-C3-C4 -68°; N5-C6-C7-O8 -148°; C6-C7-O8-H26 79°; C6-C7-C9-C10 -165°; hydrogen bond O8-H···N2 2.07 Å  4.89

**CN[C@@H]1CN[C@]2([C@@H](O)C3CCC3)SCC[C@@H]12**

conformer  shape                                                                      relative energy (kJ/mol)
1          C1-N2-C3-C4 -65°; N5-C6-C7-O8 180°; C6-C7-O8-H26 56°; C6-C7-C9-C10 81°     0.00
2          C1-N2-C3-C4 -169°; N5-C6-C7-O8 -179°; C6-C7-O8-H26 62°; C6-C7-C9-C10 81°   0.18
3          C1-N2-C3-C4 -172°; N5-C6-C7-O8 -175°; C6-C7-O8-H26 57°; C6-C7-C9-C10 -73°  0.83
4          C1-N2-C3-C4 -65°; N5-C6-C7-O8 -58°; C6-C7-O8-H26 -60°; C6-C7-C9-C10 -164°  4.72
5          C1-N2-C3-C4 74°; N5-C6-C7-O8 179°; C6-C7-O8-H26 63°; C6-C7-C9-C10 80°      6.00